Distorted molecules, calculated positions (Å) and forces (meV/Å, ±9). Atoms in the order of the SMILES, hydrogens last

OCc1ccnc(-c2ccco2)n1

Energy above the relaxed shape: 400 meV

{"atoms": ["O", "C", "C", "C", "C", "N", "C", "C", "C", "C", "C", "O", "N", "H", "H", "H", "H", "H", "H", "H", "H"],
 "positions": [[1.974, -1.503, -2.36], [0.623, -1.588, -2.718], [-0.279, -0.935, -1.703], [-1.663, -0.894, -1.849], [-2.373, -0.264, -0.842], [-1.786, 0.284, 0.224], [-0.455, 0.19, 0.268], [0.191, 0.785, 1.426], [-0.323, 1.436, 2.508], [0.793, 1.799, 3.317], [1.892, 1.34, 2.664], [1.547, 0.72, 1.511], [0.277, -0.439, -0.735], [1.995, -1.029, -1.516], [0.327, -2.636, -2.822], [0.46, -1.107, -3.687], [-2.157, -1.331, -2.704], [-3.451, -0.19, -0.882], [-1.366, 1.622, 2.683], [0.782, 2.325, 4.254], [2.943, 1.373, 2.879]],
 "forces": [[-56.0, -35.0, -74.0], [35.0, -199.0, -337.0], [-2302.0, -2279.0, -4408.0], [-1052.0, 55.0, -61.0], [-26.0, -371.0, -688.0], [748.0, 191.0, 469.0], [-484.0, -708.0, -1334.0], [255.0, -223.0, -368.0], [-4.0, 6.0, 10.0], [-46.0, -24.0, -45.0], [-1.0, -16.0, -15.0], [18.0, -4.0, -10.0], [3020.0, 3572.0, 6822.0], [-60.0, 31.0, 46.0], [5.0, -8.0, -9.0], [5.0, -1.0, -19.0], [-55.0, 13.0, 15.0], [4.0, -7.0, -4.0], [-19.0, 5.0, 7.0], [-2.0, 3.0, -1.0], [20.0, 1.0, 2.0]]}

C#CC[C@@H](O)/C=C\C(=O)C(F)(F)F

Energy above the relaxed shape: 623 meV

{"atoms": ["C", "C", "C", "C", "O", "C", "C", "C", "O", "C", "F", "F", "F", "H", "H", "H", "H", "H", "H", "H"],
 "positions": [[-2.806, 2.499, 1.533], [-1.906, 1.78, 1.458], [-0.661, 0.926, 1.328], [-0.028, 1.195, -0.057], [0.272, 2.564, -0.202], [1.3, 0.447, -0.109], [1.49, -0.792, -0.428], [0.389, -1.716, -0.758], [-0.736, -1.556, -0.655], [0.904, -3.084, -1.376], [1.602, -2.842, -2.5], [-0.123, -3.872, -1.713], [1.68, -3.747, -0.51], [-3.701, 3.132, 1.591], [0.014, 1.236, 2.15], [-0.929, -0.118, 1.467], [-0.686, 0.866, -0.798], [-0.518, 3.062, -0.055], [2.119, 1.07, 0.098], [2.499, -1.162, -0.459]],
 "forces": [[-5902.0, 4441.0, 371.0], [5867.0, -4523.0, -436.0], [-1168.0, 1307.0, 488.0], [1472.0, -166.0, 1991.0], [995.0, -407.0, -272.0], [-1966.0, 2633.0, 12.0], [279.0, -2257.0, -375.0], [6138.0, -1898.0, -1146.0], [-5928.0, 1124.0, 722.0], [-596.0, 53.0, -284.0], [38.0, -95.0, 475.0], [472.0, 346.0, 296.0], [-40.0, 187.0, -279.0], [1117.0, -729.0, -39.0], [-148.0, -227.0, -589.0], [64.0, -35.0, -150.0], [-1032.0, -560.0, -1215.0], [-802.0, 404.0, 158.0], [1025.0, 720.0, 313.0], [118.0, -317.0, -44.0]]}

COC(CC(C)(C)C)(OC)SC

Energy above the relaxed shape: 792 meV

{"atoms": ["C", "O", "C", "C", "C", "C", "C", "C", "O", "C", "S", "C", "H", "H", "H", "H", "H", "H", "H", "H", "H", "H", "H", "H", "H", "H", "H", "H", "H", "H", "H", "H"],
 "positions": [[-0.958, -0.178, -2.765], [-0.281, 0.146, -1.461], [0.1, -0.725, -0.704], [0.631, -0.062, 0.565], [-0.234, 0.988, 1.294], [0.38, 1.15, 2.686], [-0.175, 2.344, 0.589], [-1.691, 0.561, 1.448], [-0.986, -1.585, -0.488], [-0.775, -2.72, 0.331], [1.459, -1.751, -1.483], [2.519, -0.428, -2.088], [-1.158, 0.721, -3.338], [-0.296, -0.841, -3.322], [-1.888, -0.699, -2.549], [0.872, -0.871, 1.256], [1.584, 0.407, 0.315], [0.317, 0.221, 3.254], [-0.145, 1.925, 3.247], [1.432, 1.436, 2.62], [-0.621, 2.297, -0.4], [0.858, 2.681, 0.484], [-0.711, 3.088, 1.179], [-1.775, -0.404, 1.95], [-2.187, 0.482, 0.483], [-2.223, 1.299, 2.052], [-0.521, -2.442, 1.354], [0.006, -3.367, -0.069], [-1.719, -3.259, 0.335], [3.294, -0.908, -2.683], [1.956, 0.258, -2.715], [2.99, 0.118, -1.274]],
 "forces": [[642.0, -697.0, 1236.0], [-3616.0, 7331.0, -7423.0], [2146.0, -5099.0, 4534.0], [276.0, -331.0, 484.0], [15.0, -13.0, -25.0], [-4.0, 18.0, 14.0], [-2.0, -20.0, 12.0], [-14.0, -10.0, 18.0], [-201.0, -957.0, 541.0], [-144.0, 6.0, -78.0], [538.0, -686.0, -16.0], [-6.0, -33.0, 36.0], [300.0, 290.0, 550.0], [-45.0, 43.0, 58.0], [99.0, 71.0, 47.0], [34.0, 35.0, 70.0], [-3.0, -8.0, -12.0], [3.0, 3.0, -8.0], [1.0, 0.0, -7.0], [-9.0, -6.0, -1.0], [-10.0, 6.0, -25.0], [7.0, -5.0, -5.0], [-13.0, 14.0, -8.0], [7.0, 13.0, -11.0], [-10.0, -7.0, -2.0], [0.0, 1.0, 1.0], [2.0, 5.0, 27.0], [20.0, -9.0, -2.0], [22.0, -34.0, 30.0], [-39.0, 30.0, 8.0], [4.0, 49.0, -27.0], [1.0, 1.0, -15.0]]}